## Conformers, calculated (gas phase, atoms numbered as in the SMILES, hydrogens last, ±0.1 kcal/mol)

### CP(C)O[C@@H]1CC[C@H]1OC(F)(F)F

conformer  shape                                                                        energy above the lowest (kcal/mol)
1          C1-P2-O4-C5 163°; P2-O4-C5-C6 -163°; C7-C8-O9-C10 -88°; C8-O9-C10-F11 56°    0.00
2          C1-P2-O4-C5 -136°; P2-O4-C5-C6 -115°; C7-C8-O9-C10 -180°; C8-O9-C10-F11 58°  0.52
3          C1-P2-O4-C5 120°; P2-O4-C5-C6 -121°; C7-C8-O9-C10 -175°; C8-O9-C10-F11 -60°  0.53
4          C1-P2-O4-C5 119°; P2-O4-C5-C6 -104°; C7-C8-O9-C10 -88°; C8-O9-C10-F11 -64°   0.77
5          C1-P2-O4-C5 -160°; P2-O4-C5-C6 -180°; C7-C8-O9-C10 -85°; C8-O9-C10-F11 -63°  1.81

### CP(C)O[C@@H]1CCOC1

conformer  shape                                energy above the lowest (kcal/mol)
1          C1-P2-O4-C5 140°; P2-O4-C5-C6 -177°  0.00
2          C1-P2-O4-C5 -152°; P2-O4-C5-C6 -83°  1.22
3          C1-P2-O4-C5 46°; P2-O4-C5-C6 -103°   1.45
4          C1-P2-O4-C5 130°; P2-O4-C5-C6 51°    1.81